Distorted molecules: computed positions (Å) and forces (meV/Å, ±9); atoms in the order of the SMILES, hydrogens last

**CC(C)(C)C[C@H](Br)[C@H]1CO1**

Energy above the relaxed shape: 1369 meV

25
positions, forces
C -1.711 -0.296 0.720 -163 3635 3898
C -0.676 0.825 0.513 1561 -393 3955
C -0.795 1.937 1.651 -4357 -2220 -1201
C -0.754 1.453 -0.790 4116 -597 -1028
C 0.775 0.252 0.811 -244 1488 -128
C 1.085 -1.051 0.170 1852 -217 -1408
Br 2.914 -1.615 0.767 -165 70 116
C 1.240 -1.035 -1.392 342 3516 4728
C 1.160 -2.225 -2.058 473 -4556 -2708
O 0.025 -1.401 -1.967 -1301 663 -1276
H -1.624 -0.977 0.009 262 -3175 -3055
H -1.569 -0.725 1.740 -86 63 -774
H -2.715 0.136 0.712 21 -79 -116
H -1.868 2.366 1.509 1968 -75 324
H -0.783 1.521 2.649 17 -408 197
H -0.031 2.616 1.594 1607 1991 -452
H 0.088 2.182 -0.915 -695 -428 41
H -1.617 1.931 -0.916 -3571 1952 -671
H -0.625 0.692 -1.537 -165 -72 -648
H 1.534 1.070 0.606 -705 -1043 -237
H 0.865 0.108 1.879 -175 -130 374
H 0.458 -1.855 0.552 -48 33 -478
H 1.797 -0.134 -1.736 -558 -793 -85
H 1.609 -2.296 -3.081 -477 -60 980
H 1.022 -3.196 -1.532 493 836 -346

**CC(=O)C[C@H]1C[C@@H]1C=O**

Energy above the relaxed shape: 1206 meV

19
positions, forces
C 0.332 -2.695 -1.487 -5 47 -57
C 0.292 -1.621 -0.431 6 47 266
O 0.261 -1.882 0.750 -37 43 -59
C 0.303 -0.191 -0.938 -1377 -1204 -2205
C 0.259 0.838 0.034 8483 -765 5265
C -0.182 2.171 0.011 -1654 1951 -1221
C -0.781 1.172 0.977 -2138 -176 247
C -0.547 1.387 2.420 413 -256 -9
O 0.397 2.007 2.856 -117 -19 -75
H -0.398 -2.492 -2.271 15 -4 25
H 0.144 -3.665 -1.039 13 32 15
H 1.316 -2.697 -1.957 13 -10 -7
H 1.107 -0.093 -1.672 8 174 139
H -0.626 -0.033 -1.496 -134 -574 -637
H 1.353 0.790 0.729 -2870 60 -1897
H 0.326 3.008 0.469 332 -266 -113
H -0.748 2.382 -0.884 -453 510 151
H -1.706 0.684 0.708 -457 358 213
H -1.283 0.935 3.103 -38 54 -40

**C=C(CO/C=C\C#CC)C(C)=O**

Energy above the relaxed shape: 2849 meV

24
positions, forces
C 2.000 -0.462 0.566 6598 1679 7677
C 1.281 -0.322 -0.395 -6757 1589 -9238
C 1.142 0.952 -1.376 467 366 7403
O 1.733 2.144 -0.617 -574 -1297 -1130
C 1.063 2.713 0.417 -1118 -2428 -1502
C -0.106 2.414 0.992 -2291 -2429 -1220
C -1.138 1.303 0.619 12916 12567 2694
C -1.937 0.550 0.527 -11352 -11531 -3148
C -2.903 -0.527 0.045 -2274 3255 2972
C 0.314 -1.391 -0.851 2636 -396 2483
C 0.260 -2.628 0.008 -1500 -1179 1292
O -0.276 -1.239 -1.859 -1920 29 -2516
H 2.638 0.380 0.907 -263 -505 -442
H 2.051 -1.251 1.258 -254 -1232 338
H 0.135 1.143 -1.534 -1659 256 -574
H 1.714 0.857 -2.179 2243 -265 -3406
H 1.626 3.491 0.766 1222 1954 972
H -0.449 3.072 1.757 -72 221 433
H -2.638 -1.019 -0.829 609 -473 -1643
H -3.992 -0.061 0.004 2247 -791 -433
H -3.039 -1.234 0.838 199 -661 386
H 1.209 -3.151 0.181 -37 434 -431
H -0.475 -3.395 -0.363 709 975 124
H -0.075 -2.346 1.052 224 -139 -1091

**C[S@](=O)/C(=C\C=O)C1CC1**

Energy above the relaxed shape: 329 meV

20
positions, forces
C 0.683 -1.604 1.913 319 -56 -128
S 0.209 0.140 1.967 -433 -124 1010
O -1.197 0.141 2.493 814 21 -527
C 0.140 0.348 0.194 802 681 -984
C 1.238 0.724 -0.556 -3677 -693 -1228
C 2.522 0.817 -0.042 1982 814 127
O 2.824 0.431 1.067 405 -418 893
C -1.220 0.236 -0.323 -533 -93 720
C -1.689 1.074 -1.513 -1187 847 852
C -1.434 -0.350 -1.672 -889 -2188 -1764
H 0.709 -1.923 2.962 84 12 -375
H 1.654 -1.699 1.409 -272 37 390
H -0.081 -2.147 1.357 -71 57 137
H 1.050 0.933 -1.634 333 -78 890
H 3.273 1.325 -0.674 0 -115 15
H -1.948 -0.025 0.466 367 372 -631
H -1.036 1.819 -1.893 790 209 -260
H -2.708 1.460 -1.464 201 -419 47
H -2.323 -1.042 -1.827 1294 1017 362
H -0.562 -0.647 -2.269 -328 117 453